Geometry, calculated (gas phase, Å, at the energy minimum)

C=C[C@@H](CO)N/C=C/S(C)(=O)=O, C7H13NO3S:

25
C=C[C@@H](CO)N/C=C/S(C)(=O)=O
H 0.840 3.755 1.159
H -1.209 2.318 2.441
O 0.463 3.302 1.916
H -1.634 -0.906 1.267
C 0.814 -3.282 -1.749
C -2.288 -0.277 0.679
C 0.764 -0.662 -0.869
O 2.915 -2.085 -0.826
H 1.924 -0.749 0.869
O 1.985 -1.365 -3.019
H 0.621 -3.634 -0.740
C -0.553 1.538 0.556
H -0.135 1.935 -0.382
H -0.061 -0.274 -1.447
S 1.786 -1.806 -1.669
H 1.405 -4.007 -2.305
H -1.444 3.424 1.083
N 0.397 0.622 1.145
H -0.111 -3.067 -2.277
H -2.554 1.528 -0.349
H 0.925 1.015 1.907
C -1.889 0.917 0.250
C -0.757 2.699 1.526
H -3.273 -0.649 0.443
C 1.068 -0.290 0.389

Rotational constants (GHz): 1.538, 0.385, 0.344

C=C[C@@H](CO)N/C=C/c1ccc(Cl)cc1, C12H14ClNO:

29
C=C[C@@H](CO)N/C=C/c1ccc(Cl)cc1
C 1.518 -0.702 -1.016
H -1.186 -0.765 2.547
C 2.207 0.190 -1.845
H 3.352 -3.486 -1.737
H 0.314 -1.789 1.175
H -0.036 0.734 -0.534
H -3.244 2.161 -1.452
H -0.997 1.613 1.442
N -1.225 -0.476 1.581
C 3.292 -0.215 -2.612
H -3.173 0.115 -0.109
H 1.415 -2.768 -0.408
H -1.444 1.532 4.015
H -3.559 0.394 2.561
C -0.124 -0.857 0.838
C -1.789 0.847 1.431
C -2.619 2.090 -0.575
Cl 5.052 -2.060 -3.510
H 1.890 1.224 -1.884
H 3.815 0.486 -3.245
C 3.032 -2.455 -1.755
C 0.390 -0.211 -0.224
C -2.579 0.981 0.160
H -2.018 2.954 -0.321
C 1.947 -2.036 -1.000
C 3.702 -1.539 -2.557
O -2.093 0.843 3.862
H -3.116 2.106 2.555
C -2.723 1.090 2.615

Rotational constants (GHz): 1.559, 0.169, 0.159

C=C[C@@H](CO)N/C=C/c1ccccc1, C12H15NO:

29
C=C[C@@H](CO)N/C=C/c1ccccc1
C -1.445 -0.874 1.821
C 3.086 2.348 -1.791
H 1.679 2.533 -0.184
H 0.464 0.704 0.816
H 1.980 -1.341 -1.980
H -3.299 1.838 0.605
C 3.644 1.507 -2.747
C 1.672 0.543 -0.983
N -1.105 -1.488 0.567
H 3.406 3.378 -1.722
H -0.520 -0.697 2.380
C 0.626 0.095 -0.064
C -2.748 0.909 0.603
H -2.308 0.978 2.650
C 2.115 1.869 -0.921
C -0.161 -0.974 -0.288
H -1.713 -2.783 2.776
H -3.950 -1.456 1.723
H 3.666 -0.488 -3.539
H -2.627 0.396 -0.341
C -2.199 0.432 1.718
H -2.543 -1.443 3.589
C -2.284 -1.872 2.618
H 4.401 1.876 -3.425
C 3.226 0.181 -2.813
O -3.444 -2.254 1.900
C 2.261 -0.297 -1.937
H -1.815 -2.082 0.176
H -0.064 -1.537 -1.207

Rotational constants (GHz): 1.979, 0.272, 0.253